Distorted molecules: calculated forces (eV/Å, ±0.009) and positions (Å); atoms in the order of the SMILES, hydrogens last

NC(=O)C1=C[C@H]2CC[C@@H]1C2:

Energy above the relaxed shape: 0.905 eV

atom Fx Fy Fz x y z
N1 -1.185 -0.555 0.401 -2.282 1.951 1.138
C2 -0.615 3.204 0.494 -1.874 0.585 1.143
O3 -0.664 -0.339 0.515 -2.239 -0.250 1.929
C4 3.855 -1.504 -2.431 -0.846 0.366 0.198
C5 -1.665 -2.458 0.134 0.110 1.177 -0.395
C6 0.605 0.125 0.678 1.075 0.288 -1.172
C7 -1.327 0.268 1.634 1.981 -0.347 -0.053
C8 -0.133 1.001 -3.110 0.973 -1.333 0.696
C9 0.213 0.539 -0.257 -0.361 -1.091 -0.094
C10 -0.068 1.703 -2.593 0.179 -0.974 -1.502
H11 -0.462 -0.824 1.363 -2.129 2.491 0.260
H12 1.407 -0.225 -1.228 -3.119 2.167 1.738
H13 0.186 1.202 0.093 0.212 2.212 -0.254
H14 -0.865 -0.720 0.324 1.706 0.833 -1.921
H15 0.766 -0.463 -0.647 2.797 -0.904 -0.434
H16 -0.273 -0.313 -0.559 2.390 0.398 0.662
H17 0.213 -0.728 -0.228 1.283 -2.351 0.622
H18 -0.121 0.780 2.947 0.790 -1.120 1.671
H19 -0.424 -0.464 0.276 -1.116 -1.832 0.045
H20 -0.903 0.603 0.456 0.844 -1.807 -1.867
H21 1.460 -0.833 1.739 -0.612 -0.675 -2.334

CC(=O)O[C@H](C[Si](C)(C)C)C(C)=O:

Energy above the relaxed shape: 5.457 eV

atom Fx Fy Fz x y z
C1 0.144 0.363 -1.071 -2.637 1.784 -2.264
C2 4.081 1.440 -2.318 -1.199 1.403 -2.278
O3 -3.594 -2.884 3.717 -0.329 1.967 -3.065
O4 -6.773 2.957 -0.872 -0.882 0.388 -1.394
C5 4.988 -2.578 -0.019 0.330 -0.022 -1.256
C6 1.738 6.948 3.480 0.338 -1.363 -0.421
Si7 2.809 -0.425 -1.952 -0.151 -1.072 1.516
C8 3.196 -1.725 -14.485 -1.666 0.038 1.804
C9 -2.289 -2.694 -3.162 1.527 -0.317 2.414
C10 -7.792 1.426 2.993 -0.258 -2.861 1.905
C11 1.005 -1.257 -1.615 1.200 1.085 -0.722
C12 4.142 -1.118 -0.448 2.627 1.168 -1.082
O13 -1.592 3.113 2.504 0.654 1.946 -0.148
H14 -0.310 -0.402 1.158 -2.738 2.449 -3.160
H15 0.263 0.431 -0.033 -2.943 2.222 -1.319
H16 -0.015 -0.381 -0.241 -3.277 0.920 -2.366
H17 0.965 -0.618 -0.888 0.683 -0.194 -2.249
H18 -4.104 -4.071 -2.903 -0.238 -1.928 -0.939
H19 2.054 -0.989 0.355 1.310 -1.699 -0.538
H20 -3.715 -0.875 11.206 -1.907 -0.153 2.641
H21 1.085 1.031 2.231 -2.372 -0.468 0.959
H22 -0.385 1.567 1.016 -1.265 0.850 1.231
H23 -0.126 -0.694 3.507 1.209 -0.317 3.374
H24 0.640 2.848 -1.186 1.401 0.667 2.178
H25 -0.124 0.259 0.309 2.444 -0.824 2.127
H26 4.608 -2.879 -0.654 0.553 -3.395 1.865
H27 0.451 -0.300 -1.841 -0.545 -2.855 3.055
H28 2.148 1.295 0.783 -1.193 -3.435 1.427
H29 -1.647 -1.318 -0.665 3.282 1.916 -0.475
H30 -1.034 2.457 -0.605 3.131 0.078 -0.923
H31 -0.816 -0.925 1.701 2.831 1.506 -2.177

C=Cc1cccnc1C=C:

Energy above the relaxed shape: 7.387 eV

atom Fx Fy Fz x y z
C1 13.115 -8.612 -0.793 2.648 -0.233 -1.000
C2 -9.756 2.196 1.212 1.668 0.455 -0.888
C3 -3.150 -5.246 -0.855 0.387 -0.198 -0.460
C4 5.802 1.039 -0.396 -0.053 -1.636 -0.924
C5 3.496 14.534 3.983 -1.102 -2.423 -0.408
C6 -2.990 1.528 2.352 -1.829 -1.506 0.382
N7 -8.134 -9.369 1.167 -1.632 -0.100 0.828
C8 10.937 5.303 -4.591 -0.624 0.337 0.402
C9 5.079 0.753 -2.693 -0.298 1.677 0.803
C10 0.825 9.167 3.791 -1.083 2.298 1.552
H11 -2.530 -0.608 0.987 3.690 0.137 -1.455
H12 -1.241 4.017 -1.162 2.864 -1.481 -0.595
H13 0.008 2.019 -0.522 1.587 1.395 -1.303
H14 -2.121 1.231 0.638 0.837 -2.182 -1.490
H15 -3.691 -9.785 -3.014 -1.455 -3.212 -0.656
H16 0.405 -1.127 -0.510 -2.809 -1.676 0.848
H17 -2.150 -1.491 0.767 0.688 2.225 0.453
H18 -3.349 -1.604 1.242 -1.973 2.133 1.961
H19 -0.557 -3.948 -1.605 -0.791 3.596 1.999

C=CC[C@H](N)O:

Energy above the relaxed shape: 1.814 eV

atom Fx Fy Fz x y z
C1 6.172 5.554 4.099 0.756 0.699 2.059
C2 -6.506 -2.685 -3.042 -0.051 -0.083 1.526
C3 2.900 2.643 -1.091 0.142 -0.794 0.225
C4 7.192 -0.303 -0.382 -0.598 -0.159 -0.975
N5 -6.370 1.499 -0.939 -0.275 -0.959 -2.141
O6 0.523 0.916 0.577 -0.165 1.188 -1.169
H7 -1.775 -0.222 0.859 1.831 0.794 1.638
H8 0.205 -1.738 -2.258 0.562 1.395 3.007
H9 1.685 -0.628 -0.024 -1.164 0.014 1.813
H10 -2.107 0.250 0.756 1.281 -0.840 -0.092
H11 -1.068 -3.365 0.418 -0.185 -1.746 0.225
H12 -5.610 -0.608 0.612 -1.549 -0.020 -0.831
H13 2.433 0.577 -0.304 0.607 -0.974 -2.524
H14 2.197 -1.524 1.502 -0.968 -0.529 -2.888
H15 0.127 -0.367 -0.784 -0.228 1.641 -0.301

CO[C@](O)(Cl)CF:

Energy above the relaxed shape: 0.258 eV

atom Fx Fy Fz x y z
C1 0.008 -0.001 -0.016 1.254 -0.499 -1.471
O2 0.022 0.002 -0.118 0.734 -0.654 -0.149
C3 0.359 -0.058 0.721 -0.208 0.242 0.224
O4 0.080 -0.124 0.411 -1.231 0.291 -0.695
Cl5 0.045 0.103 -0.063 0.512 1.933 0.378
C6 -4.622 -0.947 -4.193 -0.622 -0.164 1.662
F7 0.826 -0.252 0.266 -1.745 0.635 1.966
H8 -0.001 -0.007 -0.004 2.014 -1.265 -1.573
H9 0.002 -0.005 0.008 0.471 -0.641 -2.210
H10 -0.005 -0.002 0.004 1.700 0.487 -1.583
H11 -0.012 0.006 0.030 -1.890 0.912 -0.368
H12 2.620 0.501 2.521 0.112 -0.068 2.332
H13 0.679 0.784 0.433 -1.038 -1.200 1.544

C=C[C@H](N/C=C\C(F)F)C(=O)O:

Energy above the relaxed shape: 0.910 eV

atom Fx Fy Fz x y z
C1 1.546 -0.555 -3.404 -1.651 0.299 1.576
C2 -0.626 -0.896 3.717 -1.095 -0.730 0.879
C3 2.966 2.253 0.914 -0.440 -0.650 -0.445
N4 0.393 -0.526 1.089 -0.368 0.719 -0.960
C5 -0.763 -1.056 -1.671 0.655 1.655 -0.832
C6 -0.691 -0.636 -0.580 1.726 1.615 -0.017
C7 -2.056 -1.510 0.955 2.062 0.617 1.019
F8 -0.155 0.841 -0.238 2.752 -0.522 0.584
F9 1.601 0.732 0.915 2.814 1.204 1.932
C10 -2.665 -1.077 -4.359 -1.169 -1.479 -1.377
O11 2.111 -0.649 3.405 -1.788 -1.131 -2.425
O12 -0.448 -0.424 -0.962 -1.127 -2.760 -0.983
H13 -0.707 -0.376 1.826 -2.110 0.187 2.490
H14 -0.188 0.189 0.120 -1.637 1.268 1.099
H15 -0.259 1.403 -1.362 -1.008 -1.721 1.461
H16 -1.386 0.161 -0.117 0.635 -1.041 -0.355
H17 -0.602 0.794 -1.277 -0.961 0.747 -1.740
H18 0.405 -0.457 1.546 0.549 2.382 -1.690
H19 0.764 0.825 -0.034 2.452 2.361 -0.159
H20 0.401 0.367 -1.239 1.213 0.202 1.636
H21 0.362 0.595 0.757 -1.581 -3.286 -1.687

COCC(=O)CCC(=O)S:

Energy above the relaxed shape: 5.211 eV

atom Fx Fy Fz x y z
C1 -5.351 -7.548 6.729 -0.556 -0.307 -2.456
O2 4.928 1.858 -2.393 0.705 -0.198 -2.331
C3 -0.381 2.303 5.835 1.293 -1.115 -1.570
C4 0.668 2.608 -5.039 0.942 -0.729 0.122
O5 -0.462 -3.467 3.166 0.838 -1.522 0.951
C6 -8.015 0.806 -0.818 0.967 0.726 0.380
C7 0.589 -10.963 -0.101 0.364 1.153 1.725
C8 3.516 1.673 6.247 -1.082 0.757 1.825
O9 -4.365 -1.880 -4.879 -1.750 0.453 0.977
S10 -1.588 -1.206 -2.982 -1.758 0.773 3.747
H11 1.595 1.768 0.812 -0.997 -1.427 -2.748
H12 1.202 -0.181 -1.797 -1.142 -0.168 -1.410
H13 -2.767 4.887 -5.295 -1.127 0.126 -3.071
H14 1.749 0.008 -1.256 2.302 -0.967 -1.330
H15 -1.002 -3.108 -1.094 0.938 -2.059 -1.475
H16 6.575 2.392 -0.581 1.816 1.141 0.272
H17 0.981 -1.754 1.652 0.374 1.342 -0.472
H18 -0.846 1.586 -1.188 0.890 0.501 2.545
H19 0.950 9.013 1.720 0.421 2.061 1.870
H20 2.022 1.204 1.262 -2.965 0.127 3.174

C#CCNC(=O)CC1CC1:

Energy above the relaxed shape: 0.327 eV

atom Fx Fy Fz x y z
C1 2.993 -0.799 0.752 -3.907 -0.997 0.607
C2 -3.478 0.966 -0.663 -2.755 -1.310 0.936
C3 -0.035 0.259 0.362 -1.420 -1.651 1.382
N4 -0.493 -0.552 0.545 -0.472 -0.774 0.727
C5 1.494 -2.098 1.011 0.830 -1.000 0.851
O6 -0.669 1.751 -1.076 1.258 -1.971 1.524
C7 0.658 1.109 0.858 1.754 -0.100 0.073
C8 1.833 -2.062 -1.180 1.167 1.270 -0.314
C9 -0.874 -1.567 0.809 1.758 1.985 -1.524
C10 -1.154 0.620 -0.774 0.392 1.367 -1.556
H11 -0.089 0.014 -0.010 -4.885 -0.745 0.284
H12 -0.015 0.039 -0.435 -1.338 -1.580 2.480
H13 0.348 -0.387 -0.080 -1.232 -2.679 1.121
H14 -0.279 0.643 -0.451 -0.806 -0.020 0.184
H15 0.048 0.005 -0.160 2.061 -0.651 -0.812
H16 -0.806 -0.089 -0.700 2.666 0.021 0.721
H17 -0.674 1.244 1.756 0.928 1.891 0.467
H18 0.227 1.466 -0.070 1.802 3.022 -1.451
H19 0.625 -0.187 -0.415 2.528 1.471 -2.037
H20 0.320 -0.308 -0.028 -0.461 2.051 -1.586
H21 0.016 -0.069 -0.051 0.255 0.468 -2.137